Calculated conformers of Brc1cc(OC/C=N\[C@H]2CC[C@H]3CCNC[C@@H]32)c2nnoc2c1 (isolated molecules, atoms numbered as in the SMILES, hydrogens last, from a machine-learned potential, ±0.4 kJ/mol)

| conformer | shape | ΔE (kJ/mol) |
| --- | --- | --- |
| 1 | C3-C4-O5-C6 -178°; C4-O5-C6-C7 73°; O5-C6-C7-N8 63°; C7-N8-C9-C10 125°; C11 on C12 equatorial; C9 on C17 equatorial | 0.00 |
| 2 | C3-C4-O5-C6 3°; C4-O5-C6-C7 179°; O5-C6-C7-N8 -172°; C7-N8-C9-C10 121°; C11 on C12 equatorial; C9 on C17 equatorial | 0.34 |
| 3 | C3-C4-O5-C6 178°; C4-O5-C6-C7 -178°; O5-C6-C7-N8 71°; C7-N8-C9-C10 127°; C11 on C12 equatorial; C9 on C17 equatorial | 1.74 |
| 4 | C3-C4-O5-C6 -155°; C4-O5-C6-C7 64°; O5-C6-C7-N8 -169°; C7-N8-C9-C10 -49°; C11 on C12 equatorial; C9 on C17 equatorial | 14.16 |
| 5 | C3-C4-O5-C6 -176°; C4-O5-C6-C7 176°; O5-C6-C7-N8 152°; C7-N8-C9-C10 -66°; C11 on C12 equatorial; C9 on C17 equatorial | 15.13 |